Conformers of CC[P@](C)c1cc(C(O)(O)[C@]2(C)c3nsnc3[C@@H]2F)ccc1F, computed (isolated molecules, atoms numbered as in the SMILES, hydrogens last, ±0.4 kJ/mol)

conformer,shape,ΔE (kJ/mol)
1,C1-C2-P3-C4 173°; C2-P3-C5-C6 -124°; C6-C7-C8-O9 -157°; C7-C8-O9-H33 64°; C7-C8-O10-H34 180°,0.0
2,C1-C2-P3-C4 171°; C2-P3-C5-C6 -127°; C6-C7-C8-O9 25°; C7-C8-O9-H33 61°; C7-C8-O10-H34 -179°,0.2
3,C1-C2-P3-C4 170°; C2-P3-C5-C6 -128°; C6-C7-C8-O9 17°; C7-C8-O9-H33 175°; C7-C8-O10-H34 -56°,0.4
4,C1-C2-P3-C4 -74°; C2-P3-C5-C6 -126°; C6-C7-C8-O9 145°; C7-C8-O9-H33 -179°; C7-C8-O10-H34 61°,2.4
5,C1-C2-P3-C4 40°; C2-P3-C5-C6 -21°; C6-C7-C8-O9 -28°; C7-C8-O9-H33 -178°; C7-C8-O10-H34 60°,2.9